A molecule relaxed and distorted, computed positions (Å). Atoms in the order of the SMILES, hydrogens last

# O=P(O)(O)O[P@@](=O)(O)OCS

Relaxed:
17
positions
O 2.154 -1.974 -0.525
P 1.789 -0.671 -1.080
O 0.953 -0.623 -2.390
O 2.971 0.292 -1.412
O 0.902 0.137 -0.011
P -0.422 -0.624 0.493
O -1.238 -1.002 -0.661
O 0.117 -1.752 1.421
O -1.087 0.342 1.518
C -2.219 1.135 1.116
S -1.795 2.545 0.094
H 0.019 -0.832 -2.192
H 3.788 0.002 -0.996
H 0.869 -2.200 0.988
H -2.686 1.447 2.041
H -2.900 0.523 0.529
H -1.215 3.254 1.068

22.3 kJ/mol higher:
17
positions
O 2.149 -1.989 -0.542
P 1.784 -0.694 -1.050
O 0.955 -0.641 -2.396
O 2.959 0.303 -1.434
O 0.923 0.150 -0.006
P -0.400 -0.647 0.511
O -1.269 -1.005 -0.633
O 0.121 -1.737 1.422
O -1.095 0.324 1.531
C -2.237 1.128 1.109
S -1.778 2.529 0.065
H 0.004 -0.859 -2.163
H 3.778 -0.008 -1.011
H 0.867 -2.233 0.976
H -2.671 1.452 2.010
H -2.885 0.498 0.521
H -1.228 3.269 1.091